## Computed electron affinities of radicals (gas phase, 298.15 K, from a machine-learned potential, ±0.5 kcal/mol)

radical: anion, electron affinity (kcal/mol)
CN(C)CNC(=O)O[CH]C(N)=O: CN(C)CNC(=O)O[CH-]C(N)=O, 34.5
CN(C)CNC(=O)O[CH]C(=O)O: CN(C)CNC(=O)O[CH-]C(=O)O, 42.5
[CH2]C(=O)NCNC(=O)OCC: [CH2-]C(=O)NCNC(=O)OCC, 43.7
CCOC(=O)[N]CN(C)C: CCOC(=O)[N-]CN(C)C, 62.9
CN(C)C[N]C(=O)OCC(C)(C)C: CN(C)C[N-]C(=O)OCC(C)(C)C, 64.7
CN(C)C[N]C(=O)OCC1CC1: CN(C)C[N-]C(=O)OCC1CC1, 65.2
CCOC(=O)[N]CNC(C)=O: CCOC(=O)[N-]CNC(C)=O, 71.3
CCOC(=O)NC[N]C(C)=O: CCOC(=O)NC[N-]C(C)=O, 72.2
CN(C)C[N]C(=O)OCC(F)(F)F: CN(C)C[N-]C(=O)OCC(F)(F)F, 73.2
CN(C)C[N]C(=O)OCBr: CN(C)C[N-]C(=O)OCBr, 73.9
CN(C)CNC(=O)OCC([NH])=O: CN(C)CNC(=O)OCC([NH-])=O, 75.2
CN(C)C[N]C(=O)OCC(N)=O: CN(C)C[N-]C(=O)OCC(N)=O, 75.8
CN(C)C[N]C(=O)OCC(=O)O: CN(C)C[N-]C(=O)OCC(=O)O, 81.7
CN(C)CNC(=O)OCC([O])=O: CN(C)CNC(=O)OCC(=O)[O-], 88.4